# Electron affinities of radicals (computed, isolated molecules, 298.15 K, from a machine-learned potential, ±0.02 eV)

| radical | anion | electron affinity (eV) |
| --- | --- | --- |
| [CH2]C(=O)Nc1ccc2cn[nH]c2c1 | [CH2-]C(=O)Nc1ccc2cn[nH]c2c1 | 2.064 |
| [O]Cc1nc([N+](=O)[O-])co1 | O=[N+]([O-])c1coc(C[O-])n1 | 2.792 |
| CC(=O)[N]c1ccc2cn[nH]c2c1 | CC(=O)[N-]c1ccc2cn[nH]c2c1 | 2.827 |